Conformers, computed (gas phase, atoms numbered as in the SMILES, hydrogens last, ±0.1 kcal/mol):

**OCC/C=C/C=C/C=C\c1ccco1**

| conformer | shape | relative energy (kcal/mol) |
| --- | --- | --- |
| 1 | H15-O1-C2-C3 179°; O1-C2-C3-C4 -63°; C2-C3-C4-C5 -122°; C4-C5-C6-C7 -180°; C6-C7-C8-C9 -174° | 0.00 |
| 2 | H15-O1-C2-C3 -175°; O1-C2-C3-C4 -69°; C2-C3-C4-C5 5°; C4-C5-C6-C7 -179°; C6-C7-C8-C9 -180° | 0.19 |
| 3 | H15-O1-C2-C3 180°; O1-C2-C3-C4 -66°; C2-C3-C4-C5 118°; C4-C5-C6-C7 180°; C6-C7-C8-C9 -175° | 0.68 |
| 4 | H15-O1-C2-C3 51°; O1-C2-C3-C4 -63°; C2-C3-C4-C5 105°; C4-C5-C6-C7 -27°; C6-C7-C8-C9 180° | 0.75 |
| 5 | H15-O1-C2-C3 59°; O1-C2-C3-C4 65°; C2-C3-C4-C5 -6°; C4-C5-C6-C7 180°; C6-C7-C8-C9 -174° | 1.01 |

**OCC/C=C/C=C\C=C/c1ccco1**

| conformer | shape | relative energy (kcal/mol) |
| --- | --- | --- |
| 1 | H15-O1-C2-C3 -53°; O1-C2-C3-C4 64°; C2-C3-C4-C5 -103°; C4-C5-C6-C7 -177°; C6-C7-C8-C9 -171° | 0.00 |
| 2 | H15-O1-C2-C3 176°; O1-C2-C3-C4 -64°; C2-C3-C4-C5 -121°; C4-C5-C6-C7 179°; C6-C7-C8-C9 179° | 0.48 |
| 3 | H15-O1-C2-C3 178°; O1-C2-C3-C4 176°; C2-C3-C4-C5 116°; C4-C5-C6-C7 -179°; C6-C7-C8-C9 -180° | 0.58 |
| 4 | H15-O1-C2-C3 64°; O1-C2-C3-C4 -179°; C2-C3-C4-C5 -113°; C4-C5-C6-C7 -179°; C6-C7-C8-C9 -170° | 1.52 |
| 5 | H15-O1-C2-C3 67°; O1-C2-C3-C4 61°; C2-C3-C4-C5 122°; C4-C5-C6-C7 179°; C6-C7-C8-C9 171° | 1.54 |

**OCC/C=C/C=C/C=C/c1ccncc1**

| conformer | shape | relative energy (kcal/mol) |
| --- | --- | --- |
| 1 | H16-O1-C2-C3 52°; O1-C2-C3-C4 -64°; C2-C3-C4-C5 107°; C4-C5-C6-C7 -179°; C6-C7-C8-C9 -180° | 0.00 |
| 2 | H16-O1-C2-C3 -178°; O1-C2-C3-C4 -177°; C2-C3-C4-C5 -115°; C4-C5-C6-C7 -179°; C6-C7-C8-C9 -179° | 1.30 |
| 3 | H16-O1-C2-C3 -68°; O1-C2-C3-C4 -61°; C2-C3-C4-C5 -126°; C4-C5-C6-C7 179°; C6-C7-C8-C9 179° | 1.42 |
| 4 | H16-O1-C2-C3 -54°; O1-C2-C3-C4 -58°; C2-C3-C4-C5 128°; C4-C5-C6-C7 -179°; C6-C7-C8-C9 -178° | 1.81 |
| 5 | H16-O1-C2-C3 -180°; O1-C2-C3-C4 180°; C2-C3-C4-C5 0°; C4-C5-C6-C7 -180°; C6-C7-C8-C9 -179° | 1.93 |

**OCC/C=C/C=C/C=C\c1ccncc1**

| conformer | shape | relative energy (kcal/mol) |
| --- | --- | --- |
| 1 | H16-O1-C2-C3 -52°; O1-C2-C3-C4 64°; C2-C3-C4-C5 -104°; C4-C5-C6-C7 -180°; C6-C7-C8-C9 177° | 0.00 |
| 2 | H16-O1-C2-C3 -176°; O1-C2-C3-C4 62°; C2-C3-C4-C5 118°; C4-C5-C6-C7 179°; C6-C7-C8-C9 -177° | 1.01 |
| 3 | H16-O1-C2-C3 -66°; O1-C2-C3-C4 -175°; C2-C3-C4-C5 -119°; C4-C5-C6-C7 179°; C6-C7-C8-C9 -177° | 1.37 |
| 4 | H16-O1-C2-C3 -51°; O1-C2-C3-C4 67°; C2-C3-C4-C5 13°; C4-C5-C6-C7 179°; C6-C7-C8-C9 -177° | 1.38 |
| 5 | H16-O1-C2-C3 62°; O1-C2-C3-C4 -179°; C2-C3-C4-C5 -118°; C4-C5-C6-C7 179°; C6-C7-C8-C9 -178° | 1.45 |

**S/C=C/C=C/C=C/Br**

| conformer | shape | relative energy (kcal/mol) |
| --- | --- | --- |
| 1 | H9-S1-C2-C3 0°; C2-C3-C4-C5 180°; C4-C5-C6-C7 -180° | 0.00 |
| 2 | H9-S1-C2-C3 -180°; C2-C3-C4-C5 180°; C4-C5-C6-C7 -180° | 0.28 |
| 3 | H9-S1-C2-C3 -1°; C2-C3-C4-C5 179°; C4-C5-C6-C7 -32° | 3.11 |
| 4 | H9-S1-C2-C3 -177°; C2-C3-C4-C5 -179°; C4-C5-C6-C7 32° | 3.38 |
| 5 | H9-S1-C2-C3 -5°; C2-C3-C4-C5 -31°; C4-C5-C6-C7 -33° | 5.99 |

**S/C=C/C=C/C=C\Br**

| conformer | shape | relative energy (kcal/mol) |
| --- | --- | --- |
| 1 | H9-S1-C2-C3 0°; C2-C3-C4-C5 -180°; C4-C5-C6-C7 -179° | 0.00 |
| 2 | H9-S1-C2-C3 -179°; C2-C3-C4-C5 -180°; C4-C5-C6-C7 -180° | 0.34 |
| 3 | H9-S1-C2-C3 156°; C2-C3-C4-C5 -26°; C4-C5-C6-C7 -179° | 3.13 |
| 4 | H9-S1-C2-C3 -5°; C2-C3-C4-C5 -25°; C4-C5-C6-C7 -179° | 3.15 |
| 5 | H9-S1-C2-C3 -1°; C2-C3-C4-C5 -179°; C4-C5-C6-C7 15° | 3.99 |